Distorted molecules, calculated positions (Å) and forces (eV/Å, ±0.009). Atoms in the order of the SMILES, hydrogens last

C[S@](=O)[C@@H]1CC[C@H](c2cccs2)C1:

Energy above the relaxed shape: 10.119 eV

| atom | x (Å) | y (Å) | z (Å) | Fx (eV/Å) | Fy (eV/Å) | Fz (eV/Å) |
| --- | --- | --- | --- | --- | --- | --- |
| C1 | -3.230 | 0.264 | -1.950 | 7.733 | -4.135 | 3.051 |
| S2 | -2.694 | 0.705 | -0.128 | -2.553 | 5.151 | -3.430 |
| O3 | -1.690 | 1.828 | -0.363 | -0.707 | -1.210 | 0.660 |
| C4 | -1.946 | -0.644 | 0.403 | 4.413 | -5.128 | -1.474 |
| C5 | -1.379 | -0.419 | 1.913 | -2.505 | -6.658 | -3.984 |
| C6 | -0.090 | 0.093 | 1.762 | 4.722 | -11.206 | 6.071 |
| C7 | 0.709 | -0.792 | 0.792 | -1.656 | -0.422 | -1.876 |
| C8 | 2.146 | -0.438 | 0.437 | -8.942 | 8.874 | -1.585 |
| C9 | 2.387 | 1.018 | -0.354 | -17.722 | -1.472 | 5.293 |
| C10 | 3.522 | 1.214 | -0.687 | 6.753 | -1.868 | -1.245 |
| C11 | 4.209 | 0.057 | -0.533 | 2.376 | 1.857 | -1.275 |
| S12 | 3.434 | -1.105 | 0.124 | 5.596 | -8.429 | 1.068 |
| C13 | -0.427 | -0.782 | -0.375 | 0.364 | -4.049 | -0.675 |
| H14 | -2.118 | 0.057 | -2.480 | -2.840 | 0.461 | 1.403 |
| H15 | -3.574 | 1.041 | -2.402 | -2.737 | 4.716 | -2.327 |
| H16 | -3.718 | -0.649 | -1.923 | -1.433 | -1.363 | -0.236 |
| H17 | -2.586 | -1.613 | -0.004 | 1.367 | 2.334 | 1.868 |
| H18 | -1.410 | -1.539 | 2.194 | 0.345 | 1.836 | 0.469 |
| H19 | -2.058 | 0.094 | 2.417 | -2.738 | 2.296 | 2.547 |
| H20 | 0.383 | -0.060 | 2.776 | -0.058 | 0.918 | -0.784 |
| H21 | -0.038 | 0.923 | 1.459 | 0.665 | 11.950 | -3.835 |
| H22 | 0.653 | -1.838 | 1.015 | 0.225 | -0.606 | 1.114 |
| H23 | 1.334 | 1.735 | -0.590 | 3.300 | -2.050 | 1.095 |
| H24 | 3.920 | 1.980 | -1.101 | 2.393 | 4.929 | -2.682 |
| H25 | 5.167 | 0.148 | -0.752 | 4.400 | -1.016 | -0.735 |
| H26 | -0.295 | 0.009 | -1.036 | 0.151 | 1.649 | -0.902 |
| H27 | -0.255 | -1.804 | -1.145 | -0.907 | 2.642 | 2.406 |

[SiH3]/C=C/OC[SiH3]:

Energy above the relaxed shape: 0.522 eV

| atom | x (Å) | y (Å) | z (Å) | Fx (eV/Å) | Fy (eV/Å) | Fz (eV/Å) |
| --- | --- | --- | --- | --- | --- | --- |
| Si1 | -0.799 | 0.805 | 3.062 | -0.006 | -0.023 | -0.017 |
| C2 | -0.568 | 0.360 | 1.289 | 0.044 | 0.026 | 0.060 |
| C3 | 0.664 | 0.138 | 0.808 | 0.086 | 0.004 | 0.063 |
| O4 | 1.021 | -0.194 | -0.452 | -1.009 | 0.648 | -0.592 |
| C5 | -0.104 | -0.218 | -1.410 | 4.047 | -7.781 | 0.591 |
| Si6 | 0.734 | -0.800 | -3.051 | -0.470 | 0.629 | 0.401 |
| H7 | -1.659 | -0.174 | 3.757 | 0.002 | 0.006 | 0.002 |
| H8 | 0.526 | 0.831 | 3.714 | 0.002 | 0.003 | 0.002 |
| H9 | -1.433 | 2.131 | 3.208 | -0.004 | 0.009 | 0.006 |
| H10 | -1.419 | 0.275 | 0.626 | -0.010 | 0.019 | 0.009 |
| H11 | 1.549 | 0.210 | 1.429 | -0.003 | -0.036 | 0.038 |
| H12 | -0.743 | -1.099 | -1.065 | 0.293 | 1.326 | -0.479 |
| H13 | -0.593 | 0.608 | -1.480 | -2.973 | 5.241 | -0.126 |
| H14 | 1.654 | 0.262 | -3.493 | 0.041 | -0.048 | -0.055 |
| H15 | -0.360 | -0.950 | -4.030 | 0.038 | -0.045 | -0.080 |
| H16 | 1.462 | -2.074 | -2.921 | -0.081 | 0.025 | 0.178 |

NC(=O)[C@H](C=O)Cc1cccs1:

Energy above the relaxed shape: 0.676 eV

| atom | x (Å) | y (Å) | z (Å) | Fx (eV/Å) | Fy (eV/Å) | Fz (eV/Å) |
| --- | --- | --- | --- | --- | --- | --- |
| N1 | 0.541 | 2.693 | -0.394 | -0.038 | -0.006 | -0.008 |
| C2 | -0.417 | 1.933 | 0.170 | 0.020 | 0.009 | -0.025 |
| O3 | -1.594 | 2.000 | -0.137 | -0.004 | -0.003 | -0.001 |
| C4 | 0.018 | 0.990 | 1.296 | 0.010 | 0.020 | -0.006 |
| C5 | 1.484 | 0.633 | 1.421 | 0.035 | -0.032 | 0.021 |
| O6 | 2.418 | 1.203 | 0.907 | -0.016 | 0.012 | -0.007 |
| C7 | -0.832 | -0.291 | 1.276 | 0.059 | -0.049 | 0.033 |
| C8 | -0.530 | -1.152 | 0.086 | 0.213 | -0.353 | -0.235 |
| C9 | -0.964 | -1.000 | -1.204 | 0.360 | -0.523 | -0.206 |
| C10 | -0.425 | -1.977 | -2.086 | 1.674 | -2.071 | 0.385 |
| C11 | 0.472 | -2.953 | -1.504 | -5.877 | 8.854 | 3.612 |
| S12 | 0.539 | -2.495 | 0.214 | 0.335 | -0.695 | -0.797 |
| H13 | 1.510 | 2.504 | -0.198 | 0.018 | 0.000 | 0.007 |
| H14 | 0.268 | 3.288 | -1.155 | 0.002 | -0.009 | 0.019 |
| H15 | -0.214 | 1.525 | 2.227 | -0.003 | -0.014 | -0.008 |
| H16 | 1.670 | -0.229 | 2.084 | -0.009 | 0.008 | -0.005 |
| H17 | -1.877 | 0.004 | 1.260 | -0.016 | -0.012 | -0.022 |
| H18 | -0.656 | -0.849 | 2.197 | 0.001 | 0.001 | -0.001 |
| H19 | -1.640 | -0.212 | -1.498 | -0.006 | -0.014 | -0.069 |
| H20 | -0.650 | -2.030 | -3.140 | -0.107 | 0.115 | -0.066 |
| H21 | 0.943 | -3.689 | -1.874 | 3.347 | -5.238 | -2.622 |